Bond strengths, computed (gas phase, 298.15 K, from a machine-learned potential, ±0.02 eV)

**C=CCC(=O)N(C)CC(F)(F)F**

| bond | radicals formed | bond dissociation enthalpy (eV) |
| --- | --- | --- |
| C-C | allyl radical ([CH2]C=C) + CN([C]=O)CC(F)(F)F | 3.102 |
| C-H | C=C[CH]C(=O)N(C)CC(F)(F)F + hydrogen atom ([H]) | 3.597 |
| C-N | C=CCC(=O)[N]CC(F)(F)F + methyl radical ([CH3]) | 3.902 |
| C-N | C=CC[C]=O + C[N]CC(F)(F)F | 3.917 |
| C-C | [CH2]N(C)C(=O)CC=C + F[C](F)F | 3.937 |
| C-N | C=CCC(=O)[N]C + [CH2]C(F)(F)F | 3.944 |
| C-H | [CH2]N(CC(F)(F)F)C(=O)CC=C + hydrogen atom ([H]) | 4.058 |
| C-H | C=CCC(=O)N(C)[CH]C(F)(F)F + hydrogen atom ([H]) | 4.111 |
| C-C | vinyl radical ([CH]=C) + [CH2]C(=O)N(C)CC(F)(F)F | 4.195 |
| C-H | C=[C]CC(=O)N(C)CC(F)(F)F + hydrogen atom ([H]) | 4.682 |
| C-H | [CH]=CCC(=O)N(C)CC(F)(F)F + hydrogen atom ([H]) | 4.817 |
| C-F | C=CCC(=O)N(C)C[C](F)F + fluorine atom ([F]) | 5.525 |

**CN(C)c1cc(N)ccn1**

| bond | radicals formed | bond dissociation enthalpy (eV) |
| --- | --- | --- |
| C-N | methyl radical ([CH3]) + C[N]c1cc(N)ccn1 | 3.214 |
| C-H | [CH2]N(C)c1cc(N)ccn1 + hydrogen atom ([H]) | 3.917 |
| N-H | CN(C)c1cc([NH])ccn1 + hydrogen atom ([H]) | 4.148 |
| C-N | C[N]C + Nc1c[c]ncc1 | 4.153 |
| C-N | CN(C)c1c[c]ccn1 + amino radical ([NH2]) | 4.578 |
| C-H | CN(C)c1cc(N)c[c]n1 + hydrogen atom ([H]) | 4.623 |
| C-H | CN(C)c1[c]c(N)ccn1 + hydrogen atom ([H]) | 4.859 |
| C-H | CN(C)c1cc(N)[c]cn1 + hydrogen atom ([H]) | 4.992 |

**CC(=O)CN(C)C(=O)Cc1ccccc1**

| bond | radicals formed | bond dissociation enthalpy (eV) |
| --- | --- | --- |
| C-C | CC(=O)CN(C)[C]=O + benzyl radical ([CH2]c1ccccc1) | 3.261 |
| C-C | acetyl radical (C[C]=O) + [CH2]N(C)C(=O)Cc1ccccc1 | 3.317 |
| C-N | [CH2]C(C)=O + C[N]C(=O)Cc1ccccc1 | 3.665 |
| C-H | CC(=O)[CH]N(C)C(=O)Cc1ccccc1 + hydrogen atom ([H]) | 3.698 |
| C-C | methyl radical ([CH3]) + CN(C[C]=O)C(=O)Cc1ccccc1 | 3.702 |
| C-H | CC(=O)CN(C)C(=O)[CH]c1ccccc1 + hydrogen atom ([H]) | 3.803 |
| C-N | CC(=O)C[N]C(=O)Cc1ccccc1 + methyl radical ([CH3]) | 3.927 |
| C-N | C[N]CC(C)=O + O=[C]Cc1ccccc1 | 4.020 |
| C-H | [CH2]N(CC(C)=O)C(=O)Cc1ccccc1 + hydrogen atom ([H]) | 4.036 |
| C-H | [CH2]C(=O)CN(C)C(=O)Cc1ccccc1 + hydrogen atom ([H]) | 4.197 |
| C-C | [CH2]C(=O)N(C)CC(C)=O + phenyl radical ([c]1ccccc1) | 4.340 |
| C-H | CC(=O)CN(C)C(=O)Cc1[c]cccc1 + hydrogen atom ([H]) | 4.872 |
| C-H | CC(=O)CN(C)C(=O)Cc1c[c]ccc1 + hydrogen atom ([H]) | 4.876 |
| C-H | CC(=O)CN(C)C(=O)Cc1cc[c]cc1 + hydrogen atom ([H]) | 4.892 |